# Conformers (computed, gas phase, atoms numbered as in the SMILES, hydrogens last, ±0.004 eV)

## COc1onnc1[C@H](C)CC(=O)OCB(O)O

{"conformer": "1", "shape": "C1-O2-C3-O4 -4°; N6-C7-C8-C9 36°; C7-C8-C10-C11 -72°; C8-C10-C11-O12 -87°; C10-C11-O13-C14 -174°", "delta_e_ev": 0.000}
{"conformer": "2", "shape": "C1-O2-C3-O4 16°; N6-C7-C8-C9 -1°; C7-C8-C10-C11 49°; C8-C10-C11-O12 44°; C10-C11-O13-C14 178°", "delta_e_ev": 0.044}
{"conformer": "3", "shape": "C1-O2-C3-O4 31°; N6-C7-C8-C9 -6°; C7-C8-C10-C11 52°; C8-C10-C11-O12 -91°; C10-C11-O13-C14 -177°", "delta_e_ev": 0.049}
{"conformer": "4", "shape": "C1-O2-C3-O4 -1°; N6-C7-C8-C9 38°; C7-C8-C10-C11 -67°; C8-C10-C11-O12 -85°; C10-C11-O13-C14 -175°", "delta_e_ev": 0.103}
{"conformer": "5", "shape": "C1-O2-C3-O4 -2°; N6-C7-C8-C9 -114°; C7-C8-C10-C11 -179°; C8-C10-C11-O12 -114°; C10-C11-O13-C14 -174°; hydrogen bond O17-H···O12 1.91 Å", "delta_e_ev": 0.107}

## COc1sc(C#CNC(C)=O)nc1O

{"conformer": "1", "shape": "C1-O2-C3-S4 -118°; C7-N8-C9-C10 1°; N12-C13-O14-H22 -1°", "delta_e_ev": 0.000}
{"conformer": "2", "shape": "C1-O2-C3-S4 3°; C7-N8-C9-C10 0°; N12-C13-O14-H22 1°", "delta_e_ev": 0.033}
{"conformer": "3", "shape": "C1-O2-C3-S4 -51°; C7-N8-C9-C10 0°; N12-C13-O14-H22 -178°", "delta_e_ev": 0.061}
{"conformer": "4", "shape": "C1-O2-C3-S4 -63°; C7-N8-C9-C10 -1°; N12-C13-O14-H22 -176°", "delta_e_ev": 0.061}
{"conformer": "5", "shape": "C1-O2-C3-S4 1°; C7-N8-C9-C10 0°; N12-C13-O14-H22 0°", "delta_e_ev": 0.071}

## COc1sc(C)c(/C=N/O[Si](C)(C)C)c1Br

{"conformer": "1", "shape": "C1-O2-C3-S4 0°; C5-C7-C8-N9 -1°; C8-N9-O10-Si11 -179°; N9-O10-Si11-C12 -61°", "delta_e_ev": 0.000}
{"conformer": "2", "shape": "C1-O2-C3-S4 1°; C5-C7-C8-N9 14°; C8-N9-O10-Si11 -176°; N9-O10-Si11-C12 62°", "delta_e_ev": 0.002}
{"conformer": "3", "shape": "C1-O2-C3-S4 -96°; C5-C7-C8-N9 -6°; C8-N9-O10-Si11 178°; N9-O10-Si11-C12 59°", "delta_e_ev": 0.007}
{"conformer": "4", "shape": "C1-O2-C3-S4 -95°; C5-C7-C8-N9 14°; C8-N9-O10-Si11 -175°; N9-O10-Si11-C12 63°", "delta_e_ev": 0.009}

## COc1sc(/C=N/O)nc1Br

{"conformer": "1", "shape": "C1-O2-C3-S4 0°; S4-C5-C6-N7 1°; C6-N7-O8-H16 180°", "delta_e_ev": 0.000}
{"conformer": "2", "shape": "C1-O2-C3-S4 -97°; S4-C5-C6-N7 1°; C6-N7-O8-H16 180°", "delta_e_ev": 0.024}
{"conformer": "3", "shape": "C1-O2-C3-S4 -1°; S4-C5-C6-N7 -180°; C6-N7-O8-H16 -180°", "delta_e_ev": 0.199}
{"conformer": "4", "shape": "C1-O2-C3-S4 -100°; S4-C5-C6-N7 178°; C6-N7-O8-H16 -180°", "delta_e_ev": 0.207}

## COc1sc(/C=N\O)nc1Br

{"conformer": "1", "shape": "C1-O2-C3-S4 0°; S4-C5-C6-N7 0°; C6-N7-O8-H16 180°", "delta_e_ev": 0.000}
{"conformer": "2", "shape": "C1-O2-C3-S4 -100°; S4-C5-C6-N7 1°; C6-N7-O8-H16 -179°", "delta_e_ev": 0.034}
{"conformer": "3", "shape": "C1-O2-C3-S4 0°; S4-C5-C6-N7 -179°; C6-N7-O8-H16 0°; hydrogen bond O8-H···N9 1.81 Å", "delta_e_ev": 0.115}
{"conformer": "4", "shape": "C1-O2-C3-S4 -101°; S4-C5-C6-N7 -180°; C6-N7-O8-H16 0°; hydrogen bond O8-H···N9 1.80 Å", "delta_e_ev": 0.135}